## Reaction enthalpies from bond strengths (computed, isolated molecules, 298.15 K, bond dissociation enthalpies in kcal/mol, ±0.6 kcal/mol)

O=Cc1c[nH]c2cc(F)ccc12 + ClCl -> Cl + O=Cc1c(Cl)[nH]c2cc(F)ccc12
Broken: H-C in O=Cc1c[nH]c2cc(F)ccc12 119.7, Cl-Cl in ClCl 57.8
Formed: H-Cl in Cl 103.0, C-Cl in O=Cc1c(Cl)[nH]c2cc(F)ccc12 101.2
ΔH = 177.5 - 204.2 = -26.7 kcal/mol